# Calculated conformers (isolated molecules, atoms numbered as in the SMILES, hydrogens last, from a machine-learned potential, ±0.004 eV)

## C#C[C@@H]1C[C@@H](C(=O)OC)[C@@H](C)[C@@](N)(OC(F)(F)F)CO1

conformer: shape | ΔE (eV)
- 1: C4-C5-C6-O7 128°; C5-C6-O8-C9 -179°; C10-C12-N13-H33 -179°; C10-C12-O14-C15 170°; C12-O14-C15-F16 44° | 0.000
- 2: C4-C5-C6-O7 17°; C5-C6-O8-C9 -178°; C10-C12-N13-H33 61°; C10-C12-O14-C15 165°; C12-O14-C15-F16 44° | 0.008
- 3: C4-C5-C6-O7 169°; C5-C6-O8-C9 -178°; C10-C12-N13-H33 55°; C10-C12-O14-C15 -88°; C12-O14-C15-F16 167° | 0.021
- 4: C4-C5-C6-O7 -148°; C5-C6-O8-C9 179°; C10-C12-N13-H33 -178°; C10-C12-O14-C15 171°; C12-O14-C15-F16 38° | 0.058
- 5: C4-C5-C6-O7 20°; C5-C6-O8-C9 -176°; C10-C12-N13-H33 -55°; C10-C12-O14-C15 170°; C12-O14-C15-F16 -81° | 0.077

## C#C[C@@H]1C[C@@H](C(=O)OC)[C@@H](C)[C@](N)(OC(F)(F)F)CO1

- 1: C4-C5-C6-O7 22°; C5-C6-O8-C9 -176°; C10-C12-N13-H33 175°; C10-C12-O14-C15 147°; C12-O14-C15-F16 -73° | 0.000
- 2: C4-C5-C6-O7 141°; C5-C6-O8-C9 -178°; C10-C12-N13-H33 156°; C10-C12-O14-C15 -171°; C12-O14-C15-F16 -159°; hydrogen bond N13-H···O7 1.98 Å | 0.096
- 3: C4-C5-C6-O7 117°; C5-C6-O8-C9 180°; C10-C12-N13-H33 -53°; C10-C12-O14-C15 55°; C12-O14-C15-F16 41° | 0.107
- 4: C4-C5-C6-O7 -3°; C5-C6-O8-C9 -180°; C10-C12-N13-H33 178°; C10-C12-O14-C15 -168°; C12-O14-C15-F16 -42° | 0.119
- 5: C4-C5-C6-O7 -177°; C5-C6-O8-C9 180°; C10-C12-N13-H33 -178°; C10-C12-O14-C15 -82°; C12-O14-C15-F16 -75° | 0.178

## C#C[C@@H]1C[C@H](C(=O)OC)[C@@H](C)[C@](N)(OC(F)(F)F)CO1

- 1: C4-C5-C6-O7 -49°; C5-C6-O8-C9 178°; C10-C12-N13-H33 -60°; C10-C12-O14-C15 -170°; C12-O14-C15-F16 -162° | 0.000
- 2: C4-C5-C6-O7 122°; C5-C6-O8-C9 -179°; C10-C12-N13-H33 -59°; C10-C12-O14-C15 -170°; C12-O14-C15-F16 -41° | 0.005
- 3: C4-C5-C6-O7 -54°; C5-C6-O8-C9 179°; C10-C12-N13-H33 94°; C10-C12-O14-C15 -163°; C12-O14-C15-F16 77°; hydrogen bond N13-H···O20 2.23 Å | 0.078
- 4: C4-C5-C6-O7 -42°; C5-C6-O8-C9 177°; C10-C12-N13-H33 -64°; C10-C12-O14-C15 -79°; C12-O14-C15-F16 55° | 0.090
- 5: C4-C5-C6-O7 122°; C5-C6-O8-C9 -179°; C10-C12-N13-H33 89°; C10-C12-O14-C15 -87°; C12-O14-C15-F16 -75°; hydrogen bond N13-H···O20 2.20 Å | 0.113

## C#C[C@@H]1C[C@H](C(=O)OC)[C@H](C)[C@@](N)(OC(F)(F)F)CO1

- 1: C4-C5-C6-O7 -4°; C5-C6-O8-C9 -180°; C10-C12-N13-H33 178°; C10-C12-O14-C15 -158°; C12-O14-C15-F16 -164° | 0.000
- 2: C4-C5-C6-O7 -128°; C5-C6-O8-C9 178°; C10-C12-N13-H33 52°; C10-C12-O14-C15 -50°; C12-O14-C15-F16 81° | 0.041
- 3: C4-C5-C6-O7 3°; C5-C6-O8-C9 -178°; C10-C12-N13-H33 174°; C10-C12-O14-C15 -50°; C12-O14-C15-F16 -158° | 0.044
- 4: C4-C5-C6-O7 -8°; C5-C6-O8-C9 180°; C10-C12-N13-H33 -176°; C10-C12-O14-C15 175°; C12-O14-C15-F16 155° | 0.106
- 5: C4-C5-C6-O7 -142°; C5-C6-O8-C9 177°; C10-C12-N13-H33 -177°; C10-C12-O14-C15 173°; C12-O14-C15-F16 155° | 0.120

## C#CC[Si](C)(C)C1CCCCC1

- 1: C2-C3-Si4-C5 -64°; C3-Si4-C7-C8 55°; Si4 on C7 equatorial | 0.000
- 2: C2-C3-Si4-C5 62°; C3-Si4-C7-C8 176°; Si4 on C7 equatorial | 0.014
- 3: C2-C3-Si4-C5 59°; C3-Si4-C7-C8 -63°; Si4 on C7 equatorial | 0.015
- 4: C2-C3-Si4-C5 165°; C3-Si4-C7-C8 60°; Si4 on C7 equatorial | 0.037
- 5: C2-C3-Si4-C5 180°; C3-Si4-C7-C8 47°; Si4 on C7 axial | 0.102

## C#Cc1ccccc1C(=O)[C@@]12CCC[C@H](B(O)O)[C@@H]1OCC2

- 1: C7-C8-C9-O10 -88°; C8-C9-C11-C12 15°; C14-C15-B16-O17 -91°; C15-B16-O17-H35 -2°; C15-B16-O18-H36 -177°; hydrogen bond O17-H···O20 1.96 Å | 0.000
- 2: C7-C8-C9-O10 109°; C8-C9-C11-C12 102°; C14-C15-B16-O17 82°; C15-B16-O17-H35 -177°; C15-B16-O18-H36 0°; hydrogen bond O18-H···O20 1.87 Å | 0.061
- 3: C7-C8-C9-O10 89°; C8-C9-C11-C12 -176°; C14-C15-B16-O17 84°; C15-B16-O17-H35 2°; C15-B16-O18-H36 0°; hydrogen bond O18-H···O20 1.97 Å | 0.154
- 4: C7-C8-C9-O10 70°; C8-C9-C11-C12 -3°; C14-C15-B16-O17 178°; C15-B16-O17-H35 179°; C15-B16-O18-H36 -3° | 0.155
- 5: C7-C8-C9-O10 -77°; C8-C9-C11-C12 -4°; C14-C15-B16-O17 174°; C15-B16-O17-H35 177°; C15-B16-O18-H36 -180° | 0.299